## Reaction enthalpies from bond strengths (calculated, isolated molecules, 298.15 K, bond dissociation enthalpies in kJ/mol, ±2 kJ/mol)

C#Cc1ccc(C#C)s1 + F → C#CF + C#Cc1cccs1: ΔH 138.6 kJ/mol
  broken: C-C in C#Cc1ccc(C#C)s1 602.6, F-H in F 570.3
  formed: C-F in C#CF 542.4, C-H in C#Cc1cccs1 491.9

C#Cc1ccc(C#N)s1 + Cl → C#CCl + N#Cc1cccs1: ΔH 80.6 kJ/mol
  broken: C-C in C#Cc1ccc(C#N)s1 602.2, Cl-H in Cl 431.1
  formed: C-Cl in C#CCl 458.6, C-H in N#Cc1cccs1 494.1